## Heats of reaction (computed, isolated molecules, 298.15 K, ±3 kJ/mol)

| reaction | type | reaction enthalpy (kJ/mol) | Gibbs energy of reaction (kJ/mol) |
| --- | --- | --- | --- |
| 2-cyclopropylpyridine, c1ccc(C2CC2)nc1 + chlorine, ClCl = ClC1CC1c1ccccn1 + hydrogen chloride, Cl | chlorination of a saturated carbon | -126.5 | -124.6 |
| pyridine, c1ccncc1 + chlorine, ClCl = Clc1ccncc1 + hydrogen chloride, Cl | chlorination of the aromatic ring | -122.4 | -120.6 |
| 3-cyclopropylpyridine, c1cncc(C2CC2)c1 + hydrogen, [H][H] = 3-isopropylpyridine, CC(C)c1cccnc1 | opening of the three-membered ring with hydrogen | -153.4 | -120.5 |
| 3-oxiranylpyridine, c1cncc(C2CO2)c1 + chlorine, ClCl = ClC1OC1c1cccnc1 + hydrogen chloride, Cl | chlorination of a saturated carbon | -127.5 | -125.5 |
| Brc1ccc[nH]1 + hydrogen chloride, Cl = Clc1ccc[nH]1 + hydrogen bromide, Br | exchange of bromine for chlorine | 4.9 | 4.9 |
| C#CCc1ccc[nH]1 + nitric acid, O[N+](=O)[O-] = C#CCc1cc([N+](=O)[O-])c[nH]1 + water, O | nitration of the aromatic ring with nitric acid | -131.1 | -124.7 |